Reaction enthalpies from bond strengths, calculated (gas phase, 298.15 K, bond dissociation enthalpies in kJ/mol, machine-learned potential, ±2 kJ/mol)

CC(=O)c1ccnc(CO)n1 + CCl (chloromethane) -> C (methane) + CC(=O)c1ccnc(C(O)Cl)n1; broken H-C in CC(=O)c1ccnc(CO)n1 333.1, C-Cl in CCl (chloromethane) 349.7; formed H-C in C (methane) 438.0, C-Cl in CC(=O)c1ccnc(C(O)Cl)n1 278.1; ΔH 682.8 - 716.1 = -33.3 kJ/mol

CC=C[Si](C)(C)C + N (ammonia) -> C[Si](C)(C)C=CN + C (methane); broken C-C in CC=C[Si](C)(C)C 411.0, N-H in N (ammonia) 448.6; formed C-N in C[Si](C)(C)C=CN 422.9, C-H in C (methane) 438.0; ΔH 859.6 - 860.9 = -1.3 kJ/mol

C#CCOC(=O)C(N)C(C)=O + OO (hydrogen peroxide) -> C#CCOC(=O)C(N)C(=O)O + CO (methanol); broken C-C in C#CCOC(=O)C(N)C(C)=O 360.6, O-O in OO (hydrogen peroxide) 209.5; formed C-O in C#CCOC(=O)C(N)C(=O)O 457.6, C-O in CO (methanol) 384.1; ΔH 570.1 - 841.7 = -271.6 kJ/mol

OC(c1ccccc1)c1nnno1 + F (hydrogen fluoride) -> Fc1ccccc1 (fluorobenzene) + OCc1nnno1; broken C-C in OC(c1ccccc1)c1nnno1 358.9, F-H in F (hydrogen fluoride) 570.3; formed C-F in Fc1ccccc1 (fluorobenzene) 529.5, C-H in OCc1nnno1 346.4; ΔH 929.2 - 875.9 = 53.3 kJ/mol